A distorted molecule: calculated positions (Å) and forces (eV/Å, ±0.009); atoms in the order of the SMILES, hydrogens last

CO/C(CS(C)(=O)=O)=N/CB(O)O

Energy above the relaxed shape: 10.185 eV

C1: at (-1.875, 2.049, -0.088); force (-18.420, 7.312, -14.423)
O2: at (-1.061, 1.567, 0.483); force (20.332, -5.119, 15.972)
C3: at (-0.555, 0.418, 0.552); force (3.549, -5.109, 0.192)
C4: at (0.790, 0.048, 1.564); force (-5.676, 6.527, 0.887)
S5: at (2.262, 0.403, 0.814); force (3.833, 1.343, 5.386)
C6: at (2.266, 1.960, 0.292); force (1.153, 8.054, 4.544)
O7: at (2.341, -0.127, -0.456); force (0.365, -4.171, -3.849)
O8: at (3.300, 0.243, 1.876); force (-2.307, -0.223, -2.685)
N9: at (-0.982, -0.466, -0.225); force (-0.400, -2.801, -0.846)
C10: at (-0.445, -1.957, -0.292); force (1.859, 3.036, 4.492)
B11: at (-1.148, -2.634, -1.386); force (-3.326, 2.369, -1.907)
O12: at (-1.139, -3.854, -1.712); force (0.978, -9.148, -2.720)
O13: at (-2.142, -1.998, -2.008); force (-1.957, 5.044, -2.056)
H14: at (-2.083, 3.116, 0.022); force (0.127, 0.028, 0.708)
H15: at (-2.776, 1.406, 0.147); force (-0.969, 1.192, -1.151)
H16: at (-1.648, 1.950, -1.210); force (-1.021, 0.172, 0.316)
H17: at (0.739, -0.930, 1.771); force (-0.176, -3.604, 0.713)
H18: at (0.464, 0.705, 2.537); force (1.723, -1.578, -2.151)
H19: at (1.547, 2.606, -0.114); force (-1.833, -0.605, -1.249)
H20: at (2.156, 2.918, 1.545); force (0.392, -2.470, -2.511)
H21: at (3.218, 2.438, 0.002); force (-0.013, -1.328, 0.065)
H22: at (0.657, -1.864, -0.460); force (-0.750, -0.398, 0.470)
H23: at (-0.701, -2.504, 0.741); force (0.801, 1.200, -2.100)
H24: at (-1.517, -4.521, -2.471); force (1.228, 3.806, 3.131)
H25: at (-2.198, -0.952, -2.023); force (0.506, -3.526, 0.771)